## Electron affinities of radicals, computed (isolated molecules, 298.15 K, ±2 kJ/mol)

radical: anion, electron affinity (kJ/mol)
C=CC1=C[N]C(N)=N1: C=Cc1c[n-]c(N)n1, 196
C=Cc1c[nH]c([NH])n1: C=Cc1c[nH]c([NH-])n1, 162
[CH2]S(=O)CC(C=O)N=O: [CH2-]S(=O)CC(C=O)N=O, 218
CS(=O)C[C](C=O)N=O: CS(=O)C[C-](C=O)N=O, 279
[C]#CCC(=O)N(C)CN: [C-]#CCC(=O)N(C)CN, 335
C#C[CH]C(=O)N(C)CN: C#C[CH-]C(=O)N(C)CN, 199
C#CCC(=O)N(C)C[NH]: C#CCC(=O)N(C)C[NH-], 163
[CH2]C(=O)C(CO)CO: [CH2-]C(=O)C(CO)CO, 244
CC(=O)[C](CO)CO: CC(=O)[C-](CO)CO, 227
CC(=O)C(C[O])CO: CC(=O)C(C[O-])CO, 270